Computed positions (Å) and forces (eV/Å, ±0.009), distorted molecules. Atoms in the order of the SMILES, hydrogens last

# C=Cc1cccc(/C=C/OC(C)=O)c1

Energy above the relaxed shape: 0.487 eV

Positions:
C1 -2.789 -3.697 -0.843
C2 -3.375 -2.503 -0.648
C3 -2.664 -1.263 -0.368
C4 -3.367 -0.106 -0.083
C5 -2.755 1.101 0.171
C6 -1.378 1.196 0.204
C7 -0.552 0.052 -0.045
C8 0.876 0.087 -0.082
C9 1.618 1.075 0.322
O10 2.967 0.942 0.219
C11 3.723 2.013 0.650
C12 5.178 1.770 0.482
O13 3.257 3.064 1.134
C14 -1.274 -1.151 -0.372
H15 -1.743 -3.854 -0.762
H16 -3.405 -4.537 -1.050
H17 -4.439 -2.386 -0.667
H18 -4.500 -0.167 -0.116
H19 -3.331 1.983 0.418
H20 -0.870 2.144 0.407
H21 1.418 -0.804 -0.457
H22 1.315 2.024 0.670
H23 5.472 0.818 1.038
H24 5.746 2.566 0.932
H25 5.415 1.663 -0.586
H26 -0.632 -2.025 -0.576

Forces:
C1 -0.978 0.807 0.189
C2 0.871 -0.343 -0.003
C3 0.798 0.468 0.098
C4 -2.572 -0.240 -0.298
C5 0.359 0.551 0.472
C6 1.550 -0.449 -0.048
C7 -3.428 -0.451 -0.639
C8 0.108 -2.192 -0.677
C9 0.780 0.950 0.095
O10 1.506 0.928 0.347
C11 -1.313 2.274 1.179
C12 0.546 -1.678 0.475
O13 0.784 -2.938 -1.365
C14 2.108 0.338 0.454
H15 0.671 -0.014 -0.042
H16 -0.283 -0.624 -0.122
H17 -0.474 -0.226 -0.153
H18 1.495 0.177 0.153
H19 -0.120 -0.088 -0.171
H20 -0.443 -0.235 -0.035
H21 -0.529 0.515 0.278
H22 -0.448 0.723 0.454
H23 -0.463 1.078 -0.972
H24 -0.015 0.374 -0.076
H25 0.018 -0.074 0.400
H26 -0.524 0.371 0.006

# N#C[C@@H](Cl)CB(O)O

Energy above the relaxed shape: 0.339 eV

Positions:
N1 2.221 1.369 -1.401
C2 1.814 0.725 -0.527
C3 1.389 -0.141 0.528
Cl4 2.413 0.017 1.955
C5 -0.119 0.155 0.916
B6 -1.152 -0.124 -0.319
O7 -0.738 -0.996 -1.241
O8 -2.292 0.476 -0.218
H9 1.466 -1.205 0.182
H10 -0.186 1.192 1.255
H11 -0.385 -0.426 1.741
H12 -1.377 -1.189 -1.943
H13 -2.906 0.323 -0.953

Forces:
N1 -0.309 -0.108 0.299
C2 0.897 0.647 -1.007
C3 -2.206 -1.507 0.643
Cl4 0.412 0.099 0.260
C5 1.051 0.886 -2.391
B6 3.405 -0.491 2.139
O7 -0.193 -0.859 -1.433
O8 -3.351 1.329 -0.697
H9 0.010 1.023 0.265
H10 0.019 -0.029 -0.149
H11 -0.314 -1.177 1.325
H12 0.401 0.042 0.262
H13 0.177 0.145 0.482

# O=[N+]([O-])[C@@H]1C[C@@H]1[C@H]1CO1

Energy above the relaxed shape: 1.244 eV

Positions:
O1 2.570 -1.690 -0.979
N2 1.453 -1.198 -1.029
O3 0.961 -0.703 -2.105
C4 0.517 -1.448 0.068
C5 -0.920 -1.306 -0.157
C6 -0.329 -0.307 0.552
C7 -0.148 1.111 -0.108
C8 -0.638 2.261 0.758
O9 0.807 2.018 0.660
H10 1.008 -2.099 0.741
H11 -1.508 -2.027 0.404
H12 -1.296 -1.119 -1.189
H13 -0.381 -0.178 1.618
H14 -0.089 1.207 -1.166
H15 -1.081 2.139 1.616
H16 -0.939 3.102 0.111

Forces:
O1 -0.357 0.611 0.588
N2 -1.341 -0.445 -3.367
O3 1.127 -0.429 2.348
C4 1.703 0.767 -0.515
C5 -3.766 -4.047 -2.830
C6 3.011 6.181 1.187
C7 0.195 0.260 3.952
C8 3.499 0.310 -7.162
O9 -2.113 -1.180 -0.672
H10 -0.134 -0.586 0.651
H11 -0.071 0.019 -0.277
H12 0.564 -0.207 0.943
H13 -0.231 -0.301 0.201
H14 0.011 0.016 -0.457
H15 -2.121 -0.828 4.564
H16 0.024 -0.139 0.849

# CCCO

Energy above the relaxed shape: 0.630 eV

Positions:
C1 0.914 -1.051 0.374
C2 0.041 -0.383 -0.678
C3 -0.489 0.958 -0.225
O4 -1.316 0.743 0.913
H5 1.772 -0.423 0.617
H6 1.291 -2.010 0.022
H7 0.352 -1.218 1.289
H8 0.608 -0.229 -1.598
H9 -0.806 -1.024 -0.927
H10 -1.062 1.429 -1.028
H11 0.346 1.617 0.032
H12 -1.719 1.760 1.268

Forces:
C1 0.029 -0.011 0.007
C2 -0.036 -0.036 0.039
C3 -0.009 0.257 -0.022
O4 -1.903 4.386 1.731
H5 -0.002 -0.002 -0.001
H6 -0.008 0.005 -0.001
H7 -0.004 -0.005 0.011
H8 -0.009 0.015 0.003
H9 -0.012 -0.019 -0.005
H10 0.022 -0.011 -0.023
H11 0.020 0.010 -0.021
H12 1.911 -4.590 -1.718

# CS(=O)(=O)[C@@H](Br)CCC(=O)O

Energy above the relaxed shape: 2.144 eV

Positions:
C1 1.959 1.166 2.256
S2 1.578 1.351 0.481
O3 1.164 2.669 0.196
O4 2.476 0.704 -0.189
C5 0.040 0.253 0.350
Br6 -1.349 0.957 1.519
C7 -0.304 0.269 -1.134
C8 -1.611 -0.526 -1.419
C9 -1.353 -2.030 -1.093
O10 -0.406 -2.454 -0.597
O11 -2.447 -2.744 -1.473
H12 2.103 0.260 2.522
H13 2.881 1.801 2.274
H14 1.122 1.767 2.835
H15 0.371 -0.646 0.734
H16 0.578 -0.010 -1.755
H17 -0.502 1.344 -1.326
H18 -2.417 -0.142 -0.883
H19 -1.846 -0.466 -2.454
H20 -2.178 -3.663 -1.158

Forces:
C1 -1.906 9.276 -1.934
S2 -11.515 3.735 8.996
O3 0.237 1.323 -0.226
O4 10.376 -6.556 -7.719
C5 1.123 2.865 -0.768
Br6 0.129 -0.242 -0.360
C7 -1.128 0.807 0.229
C8 3.255 -1.388 -0.279
C9 -4.734 3.753 -2.332
O10 3.658 -2.181 1.876
O11 1.295 -2.032 1.028
H12 0.870 -6.128 1.708
H13 -0.537 -0.691 0.441
H14 1.778 -1.546 -1.064
H15 0.296 -2.004 0.730
H16 -0.764 -0.191 0.576
H17 0.029 -0.539 -0.281
H18 -1.283 0.451 1.034
H19 -0.276 0.027 -0.911
H20 -0.905 1.260 -0.746

# O=C/C=C\C=C\c1ccc(Cl)cc1

Energy above the relaxed shape: 0.243 eV

Positions:
O1 1.221 2.687 2.510
C2 0.190 3.288 2.780
C3 -1.158 2.956 2.251
C4 -1.445 2.004 1.379
C5 -0.488 1.001 0.799
C6 -0.966 0.090 -0.072
C7 -0.147 -0.894 -0.795
C8 1.243 -1.016 -0.571
C9 1.996 -1.960 -1.225
C10 1.359 -2.869 -2.098
Cl11 2.239 -4.074 -2.882
C12 -0.020 -2.777 -2.328
C13 -0.762 -1.783 -1.678
H14 0.183 4.147 3.453
H15 -1.958 3.599 2.596
H16 -2.523 1.906 1.054
H17 0.524 1.114 1.019
H18 -2.005 0.088 -0.331
H19 1.741 -0.319 0.096
H20 3.034 -2.075 -1.071
H21 -0.521 -3.479 -2.970
H22 -1.843 -1.737 -1.822

Forces:
O1 -0.579 0.519 0.279
C2 -0.024 -0.850 -0.577
C3 0.594 1.205 0.911
C4 -0.486 -2.215 -1.546
C5 -2.806 1.101 -0.155
C6 0.993 -0.104 -0.270
C7 0.139 -0.028 0.433
C8 -0.314 0.570 -0.028
C9 -1.051 -0.883 -0.703
C10 -1.134 1.150 0.553
Cl11 0.653 -0.711 -0.429
C12 0.297 0.424 0.476
C13 0.077 -0.295 -0.012
H14 0.257 0.236 0.237
H15 0.055 0.027 0.025
H16 1.325 0.002 0.321
H17 1.311 0.027 0.451
H18 -0.507 0.022 0.063
H19 -0.090 -0.162 -0.031
H20 0.903 0.084 0.212
H21 0.043 -0.144 -0.182
H22 0.342 0.026 -0.027

# O=CC(=O)CC(=O)CCO

Energy above the relaxed shape: 1.108 eV

Positions:
O1 0.954 1.800 0.944
C2 1.070 2.234 -0.177
C3 1.106 1.335 -1.408
O4 1.477 1.815 -2.452
C5 0.706 -0.099 -1.203
C6 -0.725 -0.164 -0.696
O7 -1.472 0.777 -0.864
C8 -1.139 -1.394 0.063
C9 -0.914 -1.169 1.562
O10 0.451 -0.978 1.882
H11 1.200 3.304 -0.391
H12 0.778 -0.633 -2.149
H13 1.365 -0.582 -0.479
H14 -0.561 -2.260 -0.260
H15 -2.200 -1.567 -0.116
H16 -1.246 -2.052 2.104
H17 -1.517 -0.320 1.891
H18 0.730 0.231 1.711

Forces:
O1 0.022 0.107 0.314
C2 0.011 -0.042 -0.288
C3 -0.020 -0.103 -0.048
O4 -0.001 0.045 0.060
C5 0.015 0.028 0.009
C6 -0.037 -0.088 0.063
O7 0.029 0.054 0.001
C8 -0.008 0.007 -0.066
C9 0.179 0.292 0.000
O10 1.316 5.069 -0.618
H11 -0.011 -0.014 0.056
H12 0.003 0.008 -0.015
H13 -0.018 -0.010 0.026
H14 0.000 0.009 0.010
H15 -0.010 -0.004 -0.018
H16 0.004 -0.057 0.023
H17 -0.088 -0.028 -0.010
H18 -1.386 -5.275 0.500

# CC(=O)C[C@@H](Cl)Cc1ccccc1

Energy above the relaxed shape: 0.492 eV

Positions:
C1 0.705 -3.065 0.098
C2 -0.561 -2.275 0.364
O3 -1.572 -2.518 -0.269
C4 -0.448 -1.148 1.418
C5 -1.621 -0.211 1.346
Cl6 -1.452 0.880 2.812
C7 -1.756 0.576 0.059
C8 -0.438 1.164 -0.450
C9 0.112 2.344 0.052
C10 1.301 2.805 -0.376
C11 1.949 2.153 -1.375
C12 1.451 0.961 -1.919
C13 0.225 0.443 -1.476
H14 1.160 -3.388 1.100
H15 1.474 -2.407 -0.380
H16 0.534 -3.903 -0.482
H17 -0.443 -1.638 2.359
H18 0.498 -0.614 1.274
H19 -2.513 -0.753 1.530
H20 -2.454 1.401 0.210
H21 -2.153 -0.086 -0.680
H22 -0.443 2.873 0.847
H23 1.751 3.740 0.036
H24 2.957 2.533 -1.721
H25 2.022 0.435 -2.683
H26 -0.185 -0.422 -1.863

Forces:
C1 1.517 1.754 2.566
C2 0.374 0.065 -0.535
O3 0.174 0.332 0.560
C4 -0.110 -0.430 -1.750
C5 0.632 0.574 0.643
Cl6 -0.145 -0.064 -0.464
C7 0.917 1.432 0.357
C8 -0.510 -1.146 -0.723
C9 -2.485 -0.494 1.632
C10 1.440 2.292 0.341
C11 2.493 -0.769 -1.613
C12 -0.154 -0.138 -0.116
C13 1.306 2.925 1.501
H14 -0.557 0.430 -1.323
H15 -0.676 -0.430 0.350
H16 -0.481 -1.544 -1.194
H17 0.180 -0.375 1.030
H18 -0.123 -0.162 0.100
H19 -0.867 -0.409 0.148
H20 -0.156 -0.197 0.054
H21 -0.297 -0.435 -0.468
H22 0.359 -0.337 -0.508
H23 -0.557 -0.929 -0.315
H24 -1.383 -0.509 0.346
H25 -0.155 0.196 0.130
H26 -0.736 -1.631 -0.749